Conformers of COc1ccc([C@@H]2C(=O)NC(=O)[C@@H]2N(C)C)cc1, calculated (isolated molecules, atoms numbered as in the SMILES, hydrogens last, from a machine-learned potential, ±0.4 kJ/mol):

conformer: shape | relative energy (kJ/mol)
- 1: C1-O2-C3-C4 0°; C5-C6-C7-C8 3°; C11-C13-N14-C15 76° | 0.0
- 2: C1-O2-C3-C4 -1°; C5-C6-C7-C8 -179°; C11-C13-N14-C15 76° | 1.2
- 3: C1-O2-C3-C4 0°; C5-C6-C7-C8 13°; C11-C13-N14-C15 85° | 1.2